# Reaction thermochemistry, calculated (gas phase, 298.15 K, machine-learned potential, ±3 kJ/mol)

| reaction | type | reaction enthalpy (kJ/mol) |
| --- | --- | --- |
| CCCC(=O)N=CF + ClCl → O=C(CCCCl)N=CF + Cl | chlorination of a saturated carbon | -121.2 |